# Computed bond strengths (gas phase, 298.15 K, some bonds left out, ±0.02 eV)

## N#CCOC(=O)C(O)C1CC1

bond  radicals formed                                bond dissociation enthalpy (eV)
C-C   [C]#N + [CH2]OC(=O)C(O)C1CC1                   4.937
C-O   N#CC[O] + O=[C]C(O)C1CC1                       4.391
C-C   N#CCO[C]=O + O[CH]C1CC1                        3.929
C-O   N#CCOC(=O)[CH]C1CC1 + [OH] (hydroxyl radical)  3.700
C-C   N#CCOC(=O)[CH]O + [CH]1CC1                     3.671
C-H   N#C[CH]OC(=O)C(O)C1CC1 + [H] (hydrogen atom)   3.941
C-H   N#CCOC(=O)[C](O)C1CC1 + [H] (hydrogen atom)    3.447
O-H   N#CCOC(=O)C([O])C1CC1 + [H] (hydrogen atom)    4.783
C-H   N#CCOC(=O)C(O)[C]1CC1 + [H] (hydrogen atom)    4.693
C-H   N#CCOC(=O)C(O)C1[CH]C1 + [H] (hydrogen atom)   4.735

## C=CCCCCl

bond  radicals formed                      bond dissociation enthalpy (eV)
C-C   [CH]=C (vinyl radical) + [CH2]CCCl   4.382
C-C   [CH2]C=C (allyl radical) + [CH2]CCl  3.256
C-C   [CH2]CC=C + [CH2]Cl                  3.876
C-Cl  [CH2]CCC=C + [Cl] (chlorine atom)    3.714
C-H   [CH]=CCCCCl + [H] (hydrogen atom)    4.837
C-H   C=[C]CCCCl + [H] (hydrogen atom)     4.669
C-H   C=C[CH]CCCl + [H] (hydrogen atom)    3.747
C-H   C=CC[CH]CCl + [H] (hydrogen atom)    4.273
C-H   C=CCC[CH]Cl + [H] (hydrogen atom)    4.251

## CC(=O)NC(C)(C)CC#N

bond  radicals formed                               bond dissociation enthalpy (eV)
C-C   [CH3] (methyl radical) + CC(C)(CC#N)N[C]=O    3.852
C-N   C[C]=O (acetyl radical) + CC(C)([NH])CC#N     4.181
C-N   CC([NH])=O + C[C](C)CC#N                      4.169
C-C   C[C](CC#N)NC(C)=O + [CH3] (methyl radical)    3.752
C-C   C[C](C)NC(C)=O + [CH2]C#N                     3.470
C-C   [CH2]C(C)(C)NC(C)=O + [C]#N                   5.392
C-H   [CH2]C(=O)NC(C)(C)CC#N + [H] (hydrogen atom)  4.275
N-H   CC(=O)[N]C(C)(C)CC#N + [H] (hydrogen atom)    4.697
C-H   [CH2]C(C)(CC#N)NC(C)=O + [H] (hydrogen atom)  4.501
C-H   CC(=O)NC(C)(C)[CH]C#N + [H] (hydrogen atom)   4.131

## O=C(CCNc1cnncn1)C1CCCc2nnsc2N1

bond  radicals formed                                          bond dissociation enthalpy (eV)
C-C   O=[C]C1CCCc2nnsc2N1 + [CH2]CNc1cnncn1                    3.826
C-C   [CH2]C(=O)C1CCCc2nnsc2N1 + [CH2]Nc1cnncn1                3.393
C-N   [CH2]CC(=O)C1CCCc2nnsc2N1 + [NH]c1cnncn1                 3.754
C-N   [NH]CCC(=O)C1CCCc2nnsc2N1 + [c]1cnncn1                   4.618
C-C   O=[C]CCNc1cnncn1 + [CH]1CCCc2nnsc2N1                     3.361
C-H   O=C([CH]CNc1cnncn1)C1CCCc2nnsc2N1 + [H] (hydrogen atom)  4.062
C-H   O=C(C[CH]Nc1cnncn1)C1CCCc2nnsc2N1 + [H] (hydrogen atom)  4.170
N-H   O=C(CC[N]c1cnncn1)C1CCCc2nnsc2N1 + [H] (hydrogen atom)   4.345
C-H   O=C(CCNc1[c]nncn1)C1CCCc2nnsc2N1 + [H] (hydrogen atom)   4.612
C-H   O=C(CCNc1cnn[c]n1)C1CCCc2nnsc2N1 + [H] (hydrogen atom)   4.729
C-H   O=C(CCNc1cnncn1)[C]1CCCc2nnsc2N1 + [H] (hydrogen atom)   3.255
C-H   O=C(CCNc1cnncn1)C1[CH]CCc2nnsc2N1 + [H] (hydrogen atom)  4.307
C-H   O=C(CCNc1cnncn1)C1C[CH]Cc2nnsc2N1 + [H] (hydrogen atom)  4.320
C-H   O=C(CCNc1cnncn1)C1CC[CH]c2nnsc2N1 + [H] (hydrogen atom)  3.858
N-H   O=C(CCNc1cnncn1)C1CCCc2nnsc2[N]1 + [H] (hydrogen atom)   3.828

## COC(=O)CN(C)C(=O)CC(C)(C)C

bond  radicals formed                                         bond dissociation enthalpy (eV)
C-O   [CH3] (methyl radical) + CN(CC([O])=O)C(=O)CC(C)(C)C    3.857
C-O   C[O] (methoxy radical) + CN(C[C]=O)C(=O)CC(C)(C)C       4.365
C-C   CO[C]=O + [CH2]N(C)C(=O)CC(C)(C)C                       3.703
C-N   [CH2]C(=O)OC + C[N]C(=O)CC(C)(C)C                       3.712
C-N   COC(=O)C[N]C(=O)CC(C)(C)C + [CH3] (methyl radical)      3.902
C-N   C[N]CC(=O)OC + CC(C)(C)C[C]=O                           4.006
C-C   COC(=O)CN(C)[C]=O + [CH2]C(C)(C)C                       3.761
C-C   [CH2]C(=O)N(C)CC(=O)OC + C[C](C)C (tert-butyl radical)  3.615
C-C   COC(=O)CN(C)C(=O)C[C](C)C + [CH3] (methyl radical)      3.743
C-H   [CH2]OC(=O)CN(C)C(=O)CC(C)(C)C + [H] (hydrogen atom)    4.328
C-H   COC(=O)[CH]N(C)C(=O)CC(C)(C)C + [H] (hydrogen atom)     3.809
C-H   [CH2]N(CC(=O)OC)C(=O)CC(C)(C)C + [H] (hydrogen atom)    4.053
C-H   COC(=O)CN(C)C(=O)[CH]C(C)(C)C + [H] (hydrogen atom)     4.140
C-H   [CH2]C(C)(C)CC(=O)N(C)CC(=O)OC + [H] (hydrogen atom)    4.457